Computed bond dissociation enthalpies of CCCC(C)CN (isolated molecules, 298.15 K, ±0.4 kcal/mol)

| bond | radicals formed | bond dissociation enthalpy (kcal/mol) |
| --- | --- | --- |
| C-H | [CH2]CCC(C)CN + [H] | 101.4 |
| C-H | [CH2]C(CN)CCC + [H] | 101.1 |
| N-H | CCCC(C)C[NH] + [H] | 99.0 |
| C-H | CC[CH]C(C)CN + [H] | 98.4 |
| C-H | C[CH]CC(C)CN + [H] | 98.2 |
| C-H | CCC[C](C)CN + [H] | 96.8 |
| C-H | CCCC(C)[CH]N + [H] | 92.2 |
| C-C | [CH3] + [CH2]CC(C)CN | 88.9 |
| C-C | CCC[CH]CN + [CH3] | 88.1 |
| C-C | [CH2]C + [CH2]C(C)CN | 87.9 |
| C-C | [CH2]CC + C[CH]CN | 87.4 |
| C-N | [CH2]C(C)CCC + [NH2] | 85.4 |
| C-C | C[CH]CCC + [CH2]N | 80.1 |